**Enthalpies of isomers (calculated, isolated molecules, 298.15 K)**

**C9H15N (±0.8 kJ/mol)**

isomer: ΔH relative to the lowest isomer listed (kJ/mol)
- CC(C)(C)[C@@H]1C[C@H]1CC#N: 0.0
- CC(C)(C)[C@@H]1C[C@@H]1CC#N: 14.4

**C11H8N4O2S (±3 kJ/mol)**

- C=COC(=O)c1ccnc(/C=N/c2ncsn2)c1: 0.0
- O=S(=O)(c1nnc[nH]1)c1cccc2cccnc12: 15.8
- O=S(=O)(c1ccccn1)c1cccc2n[nH]nc12: 63.0
- CS(=O)(=O)c1c2ccccc2nc2nncnc12: 86.7
- O=S(=O)(c1nn[nH]n1)c1cccc2ccccc12: 92.3
- O/N=C\c1cc2c[nH]cc2c(Sc2ccno2)n1: 237.9

**C8H16N2S (±0.9 kJ/mol)**

- C1C[C@@H]2NCSCC[C@H]2CN1: 0.0
- C1C[C@@H]2NCSCC[C@@H]2CN1: 22.4

**C6H10ClN (±1.5 kJ/mol)**

- C=CN1CC[C@@H](Cl)C1: 0.0
- C=CCN/C=C\CCl: 51.0

**C5H8ClNOS2 (±0.8 kJ/mol)**

- CN[C@H]1[C@H](C=O)SS[C@@H]1Cl: 0.0
- CN[C@@H]1[C@@H](Cl)SS[C@@H]1C=O: 1.1
- CN[C@@H]1[C@H](Cl)SS[C@H]1C=O: 2.0
- CN[C@@H]1[C@H](C=O)SS[C@@H]1Cl: 4.4

**C14H14N2O (±3 kJ/mol)**

- Cc1ccc(C[C@@](N)(C#N)c2ccco2)cc1: 0.0
- CCc1c(Cn2cccc2)ccc2oncc12: 63.7